Bond dissociation enthalpy by substituent (calculated, isolated molecules, 298.15 K, from a machine-learned potential, ±2 kJ/mol)

substituent: molecule | product | bond dissociation enthalpy (kJ/mol)
- H: CNC(=O)CN | C[NH] + NC[C]=O | 407.5
- 2-hydroxyethyl: CNC(=O)C(N)CCO | C[NH] + NC([C]=O)CCO | 411.0
- isopropenyl: C=C(C)C(N)C(=O)NC | C=C(C)C(N)[C]=O + C[NH] | 413.2
- carboxymethyl: CNC(=O)C(N)CC(=O)O | C[NH] + NC([C]=O)CC(=O)O | 415.5
- methoxycarbonyl: CNC(=O)C(N)C(=O)OC | C[NH] + COC(=O)C(N)[C]=O | 416.0
- aminomethyl: CNC(=O)C(N)CN | C[NH] + NCC(N)[C]=O | 416.0
- 2-oxopropyl: CNC(=O)C(N)CC(C)=O | C[NH] + CC(=O)CC(N)[C]=O | 416.1
- 4-(trifluoromethyl)phenyl: CNC(=O)C(N)c1ccc(C(F)(F)F)cc1 | C[NH] + NC([C]=O)c1ccc(C(F)(F)F)cc1 | 417.6
- cyanomethyl: CNC(=O)C(N)CC#N | C[NH] + N#CCC(N)[C]=O | 420.1
- acetamido: CNC(=O)C(N)NC(C)=O | C[NH] + CC(=O)NC(N)[C]=O | 435.9
- carboxy: CNC(=O)C(N)C(=O)O | C[NH] + NC([C]=O)C(=O)O | 437.1
- carbamoyl: CNC(=O)C(N)C(N)=O | C[NH] + NC(=O)C(N)[C]=O | 438.7

- trimethylsilyl: C[Si](C)(C)C1C=C(OC(F)(F)F)C1 | C[Si](C)(C)C1[C]=C(OC(F)(F)F)C1 + [H] | 480.4
- 2-hydroxyethyl: OCCC1C=C(OC(F)(F)F)C1 | OCCC1[C]=C(OC(F)(F)F)C1 + [H] | 480.8
- isopropenyl: C=C(C)C1C=C(OC(F)(F)F)C1 | C=C(C)C1[C]=C(OC(F)(F)F)C1 + [H] | 482.5
- H: FC(F)(F)OC1=CCC1 | FC(F)(F)OC1=[C]CC1 + [H] | 483.1
- fluoromethyl: FCC1C=C(OC(F)(F)F)C1 | FCC1[C]=C(OC(F)(F)F)C1 + [H] | 484.2
- mercapto: FC(F)(F)OC1=CC(S)C1 | FC(F)(F)OC1=[C]C(S)C1 + [H] | 487.0